**Calculated vibrations (isolated molecules, harmonic)**

C=C[C@@H](OC=N)c1ccc(C(F)(F)F)cc1, C11H10F3NO

Frequencies (harmonic, cm-1): 2, 28, 45, 72, 86, 136, 156, 186, 216, 257, 268, 289, 330, 400, 409, 425, 446, 525, 569, 585, 598, 621, 643, 699, 728, 764, 783, 833, 855, 858, 872, 950, 952, 976, 992, 1005, 1020, 1039, 1040, 1090, 1095, 1125, 1133, 1177, 1204, 1205, 1229, 1288, 1307, 1322, 1339, 1356, 1359, 1382, 1404, 1450, 1455, 1558, 1633, 1668, 1682, 1702, 3070, 3133, 3159, 3171, 3189, 3195, 3211, 3213, 3257, 3536
Zero-point energy: 508 kJ/mol
Entropy at 298.15 K (vibrations below 60 cm^-1 counted as 60): 508.5 J/(mol K)
Rotational constants (GHz): 1.105, 0.257, 0.234

Nc1ccc([C@@H]2CC[C@@H](O)C2=O)cc1, C11H13NO2

Frequencies (harmonic, cm-1): 23, 38, 65, 136, 173, 229, 257, 275, 280, 345, 367, 393, 397, 415, 482, 515, 538, 571, 575, 636, 653, 721, 728, 772, 825, 827, 839, 868, 887, 934, 951, 968, 993, 1003, 1034, 1085, 1091, 1121, 1143, 1157, 1195, 1201, 1202, 1221, 1266, 1290, 1298, 1308, 1316, 1334, 1353, 1367, 1388, 1419, 1473, 1500, 1512, 1561, 1634, 1658, 1677, 1801, 2946, 3035, 3054, 3059, 3121, 3130, 3159, 3170, 3181, 3186, 3567, 3669, 3748
Zero-point energy: 588 kJ/mol
Entropy at 298.15 K (vibrations below 60 cm^-1 counted as 60): 461.8 J/(mol K)
Rotational constants (GHz): 1.843, 0.339, 0.331